**Calculated electron affinities of radicals (isolated molecules, 298.15 K, machine-learned potential, ±0.02 eV)**

radical,anion,electron affinity (eV)
[NH]CC(=N)CCC(=O)O,N=C(C[NH-])CCC(=O)O,1.960
N=C(CN)C[CH]C(=O)O,N=C(CN)C[CH-]C(=O)O,2.039
N=C(CN)CCC([O])=O,N=C(CN)CCC(=O)[O-],3.659
[O]B(O)C1=NOCC1,[O-]B(O)C1=NOCC1,3.515